## Deprotonation enthalpies of CC(C)c1cc(N(C)C)n[nH]1 (calculated, gas phase, 298.15 K, from a machine-learned potential, ±0.5 kcal/mol)

ion formed	atom	deprotonation enthalpy (kcal/mol)
CC(C)c1cc(N(C)C)n[n-]1	N	354.0